Vibrations (computed, isolated molecules, harmonic)

**O=C(O)C/C=C/C(=O)CF, C6H7FO3**

Frequencies (harmonic, cm-1): 21, 37, 59, 84, 115, 152, 234, 279, 351, 473, 509, 521, 555, 603, 644, 656, 808, 858, 924, 969, 1016, 1026, 1092, 1108, 1156, 1188, 1234, 1267, 1293, 1324, 1355, 1390, 1424, 1456, 1483, 1690, 1757, 1824, 3040, 3074, 3108, 3133, 3185, 3204, 3773
Zero-point energy: 332 kJ/mol
Entropy at 298.15 K (vibrations below 60 cm^-1 counted as 60): 434.5 J/(mol K)
Rotational constants (GHz): 3.070, 0.495, 0.450

**O=C(O)C/C=C\C(=O)CF, C6H7FO3**

Frequencies (harmonic, cm-1): 21, 38, 65, 107, 108, 194, 225, 325, 413, 457, 493, 511, 590, 619, 651, 699, 729, 844, 934, 950, 1024, 1037, 1068, 1096, 1162, 1211, 1218, 1252, 1269, 1294, 1390, 1404, 1418, 1463, 1483, 1665, 1740, 1820, 3065, 3072, 3094, 3131, 3180, 3221, 3774
Zero-point energy: 332 kJ/mol
Entropy at 298.15 K (vibrations below 60 cm^-1 counted as 60): 427.7 J/(mol K)
Rotational constants (GHz): 3.909, 0.511, 0.454

**CC(=O)c1nc(C(N)=O)nc([C@@](O)(CO)S(N)(=O)=O)c1F, C9H11FN4O6S**

Frequencies (harmonic, cm-1): 24, 34, 43, 52, 56, 85, 104, 119, 131, 147, 162, 192, 207, 226, 252, 278, 290, 307, 322, 327, 338, 338, 353, 367, 380, 411, 450, 467, 486, 504, 514, 547, 561, 576, 587, 617, 639, 644, 660, 683, 693, 769, 772, 814, 837, 878, 913, 954, 972, 1002, 1047, 1076, 1084, 1096, 1108, 1160, 1181, 1202, 1232, 1236, 1287, 1308, 1387, 1395, 1406, 1417, 1421, 1427, 1451, 1466, 1476, 1485, 1509, 1594, 1602, 1610, 1620, 1772, 1783, 3054, 3082, 3129, 3163, 3170, 3537, 3594, 3618, 3654, 3740, 3824
Zero-point energy: 595 kJ/mol
Entropy at 298.15 K (vibrations below 60 cm^-1 counted as 60): 626.2 J/(mol K)
Rotational constants (GHz): 0.375, 0.243, 0.184

**O=C(C[C@@H]1CO1)/N=C/B(O)O, C5H8BNO4**

Frequencies (harmonic, cm-1): 24, 33, 70, 80, 116, 143, 190, 236, 329, 368, 396, 478, 524, 545, 607, 622, 662, 703, 799, 828, 853, 890, 955, 974, 990, 1024, 1058, 1097, 1109, 1166, 1177, 1220, 1261, 1289, 1312, 1324, 1405, 1444, 1464, 1486, 1535, 1670, 1777, 3054, 3072, 3116, 3127, 3153, 3213, 3799, 3858
Zero-point energy: 375 kJ/mol
Entropy at 298.15 K (vibrations below 60 cm^-1 counted as 60): 448.4 J/(mol K)
Rotational constants (GHz): 1.631, 0.621, 0.524